## Conformers (computed, gas phase, atoms numbered as in the SMILES, hydrogens last, ±0.1 kcal/mol)

### CCO[C@@H]1[C@@H](CNCO)[C@H](C(N)=O)[C@H](C#N)[C@H](Cl)C[C@H]1B(O)O

conformer	shape	ΔE (kcal/mol)
1	C1-C2-O3-C4 173°; C2-O3-C4-C5 74°; C4-C5-C6-N7 -46°; C5-C6-N7-C8 -71°; C6-N7-C8-O9 133°; hydrogen bond O9-H···O3 2.00 Å; hydrogen bond O23-H···O3 1.93 Å	0.00
2	C1-C2-O3-C4 104°; C2-O3-C4-C5 -84°; C4-C5-C6-N7 -166°; C5-C6-N7-C8 -175°; C6-N7-C8-O9 -63°	0.02
3	C1-C2-O3-C4 82°; C2-O3-C4-C5 -150°; C4-C5-C6-N7 -155°; C5-C6-N7-C8 -176°; C6-N7-C8-O9 62°; hydrogen bond N7-H···O13 2.21 Å	0.48
4	C1-C2-O3-C4 168°; C2-O3-C4-C5 63°; C4-C5-C6-N7 -68°; C5-C6-N7-C8 -176°; C6-N7-C8-O9 74°; hydrogen bond N7-H···O3 2.09 Å	2.54
5	C1-C2-O3-C4 -77°; C2-O3-C4-C5 -67°; C4-C5-C6-N7 -144°; C5-C6-N7-C8 -168°; C6-N7-C8-O9 64°; hydrogen bond N7-H···O13 2.27 Å	2.88

### CO/N=C/[C@@]1([Si](C)(C)C)CC[C@@H](O[C@H](C)CO)CO1

conformer	shape	ΔE (kcal/mol)
1	C1-O2-N3-C4 179°; N3-C4-C5-Si6 -97°; C4-C5-Si6-C7 -172°; C11-C12-O13-C14 -154°; C12-O13-C14-C15 -149°; C4 on C5 axial; Si6 on C5 equatorial; O13 on C12 equatorial	0.00
2	C1-O2-N3-C4 179°; N3-C4-C5-Si6 -99°; C4-C5-Si6-C7 -168°; C11-C12-O13-C14 58°; C12-O13-C14-C15 -115°; C4 on C5 axial; Si6 on C5 equatorial; O13 on C12 equatorial; hydrogen bond O17-H···O13 2.25 Å	0.44
3	C1-O2-N3-C4 -179°; N3-C4-C5-Si6 99°; C4-C5-Si6-C7 63°; C11-C12-O13-C14 -126°; C12-O13-C14-C15 -69°; C4 on C5 axial; Si6 on C5 equatorial; O13 on C12 equatorial	2.69
4	C1-O2-N3-C4 -177°; N3-C4-C5-Si6 103°; C4-C5-Si6-C7 -58°; C11-C12-O13-C14 30°; C12-O13-C14-C15 -164°; C4 on C5 axial; Si6 on C5 equatorial; O13 on C12 equatorial	3.50

### CO/N=C\[C@@]1([Si](C)(C)C)CC[C@H](O[C@@H](C)CO)CO1

conformer	shape	ΔE (kcal/mol)
1	C1-O2-N3-C4 177°; N3-C4-C5-Si6 -62°; C4-C5-Si6-C7 105°; C11-C12-O13-C14 72°; C12-O13-C14-C15 124°; C4 on C5 equatorial; Si6 on C5 axial; O13 on C12 equatorial; hydrogen bond O17-H···O13 2.28 Å	0.00
2	C1-O2-N3-C4 173°; N3-C4-C5-Si6 -58°; C4-C5-Si6-C7 102°; C11-C12-O13-C14 165°; C12-O13-C14-C15 96°	0.47
3	C1-O2-N3-C4 177°; N3-C4-C5-Si6 -83°; C4-C5-Si6-C7 63°; C11-C12-O13-C14 152°; C12-O13-C14-C15 152°; hydrogen bond O17-H···O13 2.29 Å	0.77
4	C1-O2-N3-C4 178°; N3-C4-C5-Si6 -82°; C4-C5-Si6-C7 -59°; C11-C12-O13-C14 59°; C12-O13-C14-C15 62°	1.30
5	C1-O2-N3-C4 -178°; N3-C4-C5-Si6 90°; C4-C5-Si6-C7 174°; C11-C12-O13-C14 72°; C12-O13-C14-C15 83°	2.12

### COc1ccc([C@@H](O)C(=O)C[SiH3])cc1

conformer	shape	ΔE (kcal/mol)
1	C1-O2-C3-C4 0°; C5-C6-C7-O8 133°; C6-C7-O8-H21 124°; C6-C7-C9-O10 -122°; C7-C9-C11-Si12 -95°; hydrogen bond O8-H···O10 1.96 Å	0.00
2	C1-O2-C3-C4 -180°; C5-C6-C7-O8 138°; C6-C7-O8-H21 127°; C6-C7-C9-O10 -124°; C7-C9-C11-Si12 81°; hydrogen bond O8-H···O10 1.95 Å	1.08
3	C1-O2-C3-C4 179°; C5-C6-C7-O8 141°; C6-C7-O8-H21 125°; C6-C7-C9-O10 -122°; C7-C9-C11-Si12 167°; hydrogen bond O8-H···O10 1.97 Å	2.11
4	C1-O2-C3-C4 179°; C5-C6-C7-O8 135°; C6-C7-O8-H21 124°; C6-C7-C9-O10 -122°; C7-C9-C11-Si12 162°; hydrogen bond O8-H···O10 1.97 Å	2.12
5	C1-O2-C3-C4 -179°; C5-C6-C7-O8 -7°; C6-C7-O8-H21 -169°; C6-C7-C9-O10 110°; C7-C9-C11-Si12 97°	3.96